## Calculated electron affinities of radicals (isolated molecules, 298.15 K, machine-learned potential, ±2 kJ/mol)

radical: anion | electron affinity (kJ/mol)
CC(C)c1cscc1C([O])=O: CC(C)c1cscc1C(=O)[O-] | 354
CC(C)c1cscc1C([NH])=O: CC(C)c1cscc1C([NH-])=O | 296
CC(C)c1cscc1[NH]: CC(C)c1cscc1[NH-] | 141
CC(C)c1cscc1[S]: CC(C)c1cscc1[S-] | 224